**Computed enthalpies of homolysis of CNC(=O)C(N)CC#N (gas phase, 298.15 K, from a machine-learned potential, ±0.5 kcal/mol)**

bond: radicals formed; enthalpy of homolysis (kcal/mol)
C-N: [CH3] + N#CCC(N)C([NH])=O; 97.9
C-N: C[NH] + N#CCC(N)[C]=O; 100.4
C-C: CN[C]=O + N#CC[CH]N; 83.0
C-N: CNC(=O)[CH]CC#N + [NH2]; 85.1
C-C: CNC(=O)[CH]N + [CH2]C#N; 68.5
C-C: [CH2]C(N)C(=O)NC + [C]#N; 122.2
C-H: [CH2]NC(=O)C(N)CC#N + [H]; 93.4
N-H: C[N]C(=O)C(N)CC#N + [H]; 109.4
C-H: CNC(=O)[C](N)CC#N + [H]; 86.7
N-H: CNC(=O)C([NH])CC#N + [H]; 101.5
C-H: CNC(=O)C(N)[CH]C#N + [H]; 93.7